Conformers (calculated, isolated molecules, atoms numbered as in the SMILES, hydrogens last, ±0.1 kcal/mol):

C=CCCc1cc(NN)cc(O)n1:

{"conformer": "1", "shape": "C1-C2-C3-C4 -114°; C2-C3-C4-C5 65°; C3-C4-C5-C6 -114°; C6-C7-N8-N9 162°; C7-N8-N9-H23 -37°", "energy_above_the_lowest_kcal_per_mol": 0.00}
{"conformer": "2", "shape": "C1-C2-C3-C4 -120°; C2-C3-C4-C5 -175°; C3-C4-C5-C6 -114°; C6-C7-N8-N9 -162°; C7-N8-N9-H23 -81°", "energy_above_the_lowest_kcal_per_mol": 0.09}
{"conformer": "3", "shape": "C1-C2-C3-C4 -1°; C2-C3-C4-C5 -178°; C3-C4-C5-C6 -111°; C6-C7-N8-N9 163°; C7-N8-N9-H23 -37°", "energy_above_the_lowest_kcal_per_mol": 0.34}
{"conformer": "4", "shape": "C1-C2-C3-C4 -118°; C2-C3-C4-C5 -62°; C3-C4-C5-C6 113°; C6-C7-N8-N9 21°; C7-N8-N9-H23 -81°", "energy_above_the_lowest_kcal_per_mol": 0.56}
{"conformer": "5", "shape": "C1-C2-C3-C4 -118°; C2-C3-C4-C5 -176°; C3-C4-C5-C6 -108°; C6-C7-N8-N9 -20°; C7-N8-N9-H23 -37°", "energy_above_the_lowest_kcal_per_mol": 0.68}

C[C@H](CS(=O)(=O)Nc1cccc(S(C)(=O)=O)c1)c1c[nH]nn1:

{"conformer": "1", "shape": "C1-C2-C3-S4 -172°; C2-C3-S4-O5 70°; C3-S4-N7-C8 -59°; S4-N7-C8-C9 -45°; C11-C12-S13-C14 89°; hydrogen bond N7-H···N22 2.10 Å", "energy_above_the_lowest_kcal_per_mol": 0.00}
{"conformer": "2", "shape": "C1-C2-C3-S4 -172°; C2-C3-S4-O5 71°; C3-S4-N7-C8 -57°; S4-N7-C8-C9 -42°; C11-C12-S13-C14 98°; hydrogen bond N7-H···N22 2.11 Å", "energy_above_the_lowest_kcal_per_mol": 0.01}
{"conformer": "3", "shape": "C1-C2-C3-S4 -93°; C2-C3-S4-O5 165°; C3-S4-N7-C8 65°; S4-N7-C8-C9 -165°; C11-C12-S13-C14 -104°; hydrogen bond N7-H···N22 2.08 Å", "energy_above_the_lowest_kcal_per_mol": 1.07}
{"conformer": "4", "shape": "C1-C2-C3-S4 84°; C2-C3-S4-O5 -178°; C3-S4-N7-C8 84°; S4-N7-C8-C9 -96°; C11-C12-S13-C14 93°", "energy_above_the_lowest_kcal_per_mol": 2.19}
{"conformer": "5", "shape": "C1-C2-C3-S4 92°; C2-C3-S4-O5 -179°; C3-S4-N7-C8 -96°; S4-N7-C8-C9 -61°; C11-C12-S13-C14 -97°", "energy_above_the_lowest_kcal_per_mol": 2.56}

CC[C@]1(F)CC[C@@H](C(F)F)[C@@H](F)N1:

{"conformer": "1", "shape": "C1-C2-C3-F4 57°; C6-C7-C8-F9 -179°; C2 on C3 equatorial; F4 on C3 axial; C8 on C7 equatorial; F12 on C11 axial", "energy_above_the_lowest_kcal_per_mol": 0.00}
{"conformer": "2", "shape": "C1-C2-C3-F4 178°; C6-C7-C8-F9 -179°; C2 on C3 equatorial; F4 on C3 axial; C8 on C7 equatorial; F12 on C11 axial", "energy_above_the_lowest_kcal_per_mol": 0.17}
{"conformer": "3", "shape": "C1-C2-C3-F4 -61°; C6-C7-C8-F9 -74°; C2 on C3 equatorial; F4 on C3 axial; C8 on C7 equatorial; F12 on C11 axial", "energy_above_the_lowest_kcal_per_mol": 2.90}
{"conformer": "4", "shape": "C1-C2-C3-F4 179°; C6-C7-C8-F9 -75°; C2 on C3 equatorial; F4 on C3 axial; C8 on C7 equatorial; F12 on C11 axial", "energy_above_the_lowest_kcal_per_mol": 3.05}
{"conformer": "5", "shape": "C1-C2-C3-F4 -67°; C6-C7-C8-F9 -178°", "energy_above_the_lowest_kcal_per_mol": 5.14}

O=[N+]([O-])c1ccc(-c2ccc(C(F)F)cc2)cc1:

{"conformer": "1", "shape": "O1-N2-C4-C5 0°; C6-C7-C8-C9 141°; C10-C11-C12-F13 -37°", "energy_above_the_lowest_kcal_per_mol": 0.00}
{"conformer": "2", "shape": "O1-N2-C4-C5 180°; C6-C7-C8-C9 -141°; C10-C11-C12-F13 63°", "energy_above_the_lowest_kcal_per_mol": 0.16}

O=Cc1csc(O)n1:

{"conformer": "1", "shape": "O1-C2-C3-C4 0°; S5-C6-O7-H11 180°", "energy_above_the_lowest_kcal_per_mol": 0.00}
{"conformer": "2", "shape": "O1-C2-C3-C4 -179°; S5-C6-O7-H11 180°", "energy_above_the_lowest_kcal_per_mol": 1.66}
{"conformer": "3", "shape": "O1-C2-C3-C4 0°; S5-C6-O7-H11 0°", "energy_above_the_lowest_kcal_per_mol": 3.91}
{"conformer": "4", "shape": "O1-C2-C3-C4 180°; S5-C6-O7-H11 -1°", "energy_above_the_lowest_kcal_per_mol": 6.33}

N#C/C=N\OC(=O)Cc1ccc(C#N)cc1:

{"conformer": "1", "shape": "C3-N4-O5-C6 172°; N4-O5-C6-O7 1°; O5-C6-C8-C9 71°; C6-C8-C9-C10 92°", "energy_above_the_lowest_kcal_per_mol": 0.00}
{"conformer": "2", "shape": "C3-N4-O5-C6 -174°; N4-O5-C6-O7 -2°; O5-C6-C8-C9 -74°; C6-C8-C9-C10 -92°", "energy_above_the_lowest_kcal_per_mol": 0.01}